**Conformers (calculated, gas phase, atoms numbered as in the SMILES, hydrogens last, ±0.4 kJ/mol)**

**CC(C)(C)[C@H]1C[C@@H](C2CC2)CC[C@H]1C(=O)O**

{"conformer": "1", "shape": "C1-C2-C5-C6 -174°; C6-C7-C8-C9 -83°; C12-C13-C14-O15 62°; C13-C14-O16-H40 178°; C2 on C5 equatorial; C8 on C7 equatorial; C14 on C13 axial", "energy_above_the_lowest_kj_per_mol": 0.0}
{"conformer": "2", "shape": "C1-C2-C5-C6 -176°; C6-C7-C8-C9 -154°; C12-C13-C14-O15 -118°; C13-C14-O16-H40 -179°; C2 on C5 equatorial; C8 on C7 equatorial; C14 on C13 axial", "energy_above_the_lowest_kj_per_mol": 4.3}
{"conformer": "3", "shape": "C1-C2-C5-C6 -176°; C6-C7-C8-C9 -25°; C12-C13-C14-O15 65°; C13-C14-O16-H40 178°; C2 on C5 equatorial; C8 on C7 equatorial; C14 on C13 axial", "energy_above_the_lowest_kj_per_mol": 6.5}
{"conformer": "4", "shape": "C1-C2-C5-C6 -177°; C6-C7-C8-C9 150°; C12-C13-C14-O15 -119°; C13-C14-O16-H40 -180°; C2 on C5 equatorial; C8 on C7 equatorial; C14 on C13 axial", "energy_above_the_lowest_kj_per_mol": 10.9}
{"conformer": "5", "shape": "C1-C2-C5-C6 -54°; C6-C7-C8-C9 -26°; C12-C13-C14-O15 -117°; C13-C14-O16-H40 -179°; C2 on C5 equatorial; C8 on C7 equatorial; C14 on C13 axial", "energy_above_the_lowest_kj_per_mol": 11.1}

**CC(C)(C)[C@H]1CC[C@H](Br)[C@@H](N)C1**

{"conformer": "1", "shape": "C1-C2-C5-C6 -63°; C8-C10-N11-H29 -180°; C2 on C5 equatorial; Br9 on C8 equatorial; N11 on C10 equatorial", "energy_above_the_lowest_kj_per_mol": 0.0}
{"conformer": "2", "shape": "C1-C2-C5-C6 -62°; C8-C10-N11-H29 65°; C2 on C5 equatorial; Br9 on C8 equatorial; N11 on C10 equatorial", "energy_above_the_lowest_kj_per_mol": 13.5}
{"conformer": "3", "shape": "C1-C2-C5-C6 67°; C8-C10-N11-H29 -177°", "energy_above_the_lowest_kj_per_mol": 24.2}
{"conformer": "4", "shape": "C1-C2-C5-C6 50°; C8-C10-N11-H29 167°", "energy_above_the_lowest_kj_per_mol": 26.3}
{"conformer": "5", "shape": "C1-C2-C5-C6 -55°; C8-C10-N11-H29 71°", "energy_above_the_lowest_kj_per_mol": 33.0}